## Tautomers (computed, isolated molecules, 298.15 K, ±1.7 kJ/mol)

tautomer A	tautomer B	ΔH (A to B) (kJ/mol)	ΔG (A to B) (kJ/mol)
CSCOC(O)C(=O)Br	CSCOC(=O)C(O)Br	-48	-49
CSCOC(O)=C(O)Br	CSCOC(=O)C(O)Br	-121	-120